## Calculated enthalpies of isomers of C8H15NO (gas phase, 298.15 K, ±0.8 kJ/mol)

isomer	enthalpy above the lowest of these (kJ/mol)
CC(=O)[C@@H]1CCC[C@H](N)C1	0
CC(=O)[C@@H]1CCC[C@@H](N)C1	1